Calculated reaction energies (gas phase, 298.15 K, machine-learned potential, ±4 kJ/mol):

reaction: reaction enthalpy (kJ/mol); Gibbs energy of reaction (kJ/mol)
C[Si](C)(C)C1C=CCCC1CC(=O)O + water, O → C[Si](C)(C)C1C(O)CCCC1CC(=O)O: -26.4; 24.6
C[Si](C)(C)C1C=CCCC1CC(=O)O + hydrogen bromide, Br → C[Si](C)(C)C1C(Br)CCCC1CC(=O)O: -65.7; -17.9
C[Si](C)(C)C1C=CCCC1CC(=O)O + methane, C → acetic acid, CC(=O)O + CC1CCC=CC1[Si](C)(C)C: 15.6; 3.7
C[Si](C)(C)C1C=CCCC1CC(=O)O + methylamine, CN → CNC(=O)CC1CCC=CC1[Si](C)(C)C + water, O: -24.2; -21.7
COC(=O)N1CCOC(O)C1 + chlorine, ClCl → COC(=O)N1CCOC(O)(Cl)C1 + hydrogen chloride, Cl: -149.2; -145.9
COC(=O)N1CCOC(O)C1 → COC(=O)N1CCOC(=O)C1 + hydrogen, [H][H]: 39.0; -2.3
COC(=O)N1CCOC(O)C1 → COC(=O)N1C=COCC1 + water, O: 45.1; -4.8
COC(=O)N1CCOC(O)C1 + water, O → methanol, CO + O=C(O)N1CCOC(O)C1: 17.4; 12.3
C#CC(NC(=O)c1ccccc1)c1ccccc1 + chlorine, ClCl → C#CC(NC(=O)c1cccc(Cl)c1)c1ccccc1 + hydrogen chloride, Cl: -121.2; -118.2
C#CC(NC(=O)c1ccccc1)c1ccccc1 + water, O → C#CC(N)c1ccccc1 + benzoic acid, O=C(O)c1ccccc1: 18.0; 9.2
C#CC(NC(=O)c1ccccc1)c1ccccc1 + hydrogen, [H][H] → C=CC(NC(=O)c1ccccc1)c1ccccc1: -177.6; -139.9
C#CC(NC(=O)c1ccccc1)c1ccccc1 + nitric acid, O[N+](=O)[O-] → C#CC(NC(=O)c1ccccc1)c1ccc([N+](=O)[O-])cc1 + water, O: -127.8; -121.1
NC(=O)CC(=O)c1cccc(CO)c1 + hydrogen cyanide, C#N → N#CC(O)(CC(N)=O)c1cccc(CO)c1: -41.2; 7.3
NC(=O)CC(=O)c1cccc(CO)c1 + nitric acid, O[N+](=O)[O-] → NC(=O)CC(=O)c1cccc(CO)c1[N+](=O)[O-] + water, O: -102.8; -92.5
NC(=O)CC(=O)c1cccc(CO)c1 + methane, C → Cc1cccc(CO)c1 + NC(=O)CC=O: 45.2; 30.3
NC(=O)CC(=O)c1cccc(CO)c1 + chlorine, ClCl → NC(=O)CC(=O)c1cccc(C(O)Cl)c1 + hydrogen chloride, Cl: -137.1; -132.5
CC(C)CNC(=O)OCc1ccccc1 + nitric acid, O[N+](=O)[O-] → CC(C)CNC(=O)OCc1ccc([N+](=O)[O-])cc1 + water, O: -128.3; -121.6
CC(C)CNC(=O)OCc1ccccc1 + methane, C → propane, CCC + CCNC(=O)OCc1ccccc1: 20.5; 10.9
CC(C)CNC(=O)OCc1ccccc1 + chlorine, ClCl → CC(CCl)CNC(=O)OCc1ccccc1 + hydrogen chloride, Cl: -123.1; -117.9
CC(C)CNC(=O)OCc1ccccc1 + nitric acid, O[N+](=O)[O-] → CC(C)CNC(=O)OCc1ccccc1[N+](=O)[O-] + water, O: -116.6; -109.5